# Computed bond lengths and angles (isolated molecules, atoms numbered as in the SMILES, hydrogens last)

## C[C@H]1CC[C@@](C)(Cl)O[C@@]1(C)F

bond	length (Å)
C1-C2	1.522
C2-C3	1.523
C3-C4	1.517
C4-C5	1.518
C5-C6	1.510
C5-Cl7	1.825
C5-O8	1.401
O8-C9	1.405
C9-C10	1.508
C9-F11	1.389
C9-C2	1.526

angle	value (degrees)
C1-C2-C3	111.6
C1-C2-C9	112.1
C3-C2-C9	109.5
C2-C3-C4	109.6
C3-C4-C5	111.4
C4-C5-C6	113.1
C4-C5-Cl7	107.9
C4-C5-O8	112.7
C6-C5-Cl7	106.9
C6-C5-O8	105.8
Cl7-C5-O8	110.3
C5-O8-C9	120.7
O8-C9-C10	105.3
O8-C9-F11	108.4

## C[C@H]1CC[C@](C)(OC(F)(F)F)CC[C@H]2COCC[C@H]21

bond	length (Å)
C1-C2	1.528
C2-C3	1.537
C3-C4	1.535
C4-C5	1.528
C5-C6	1.520
C5-O7	1.478
O7-C8	1.329
C8-F9	1.327
C8-F10	1.344
C8-F11	1.342
C5-C12	1.530
C12-C13	1.538
C13-C14	1.526
C14-C15	1.522
C15-O16	1.415
O16-C17	1.416
C17-C18	1.524
C18-C19	1.541
C19-C2	1.546
C19-C14	1.541

angle	value (degrees)
C1-C2-C3	107.5
C1-C2-C19	117.3
C3-C2-C19	116.0
C2-C3-C4	116.6
C3-C4-C5	115.2
C4-C5-C6	111.1
C4-C5-O7	110.2
C4-C5-C12	116.5
C6-C5-O7	101.1
C6-C5-C12	110.8
O7-C5-C12	105.8
C5-O7-C8	122.8
O7-C8-F9	108.2
O7-C8-F10	114.3

## C[C@H]1CC[C@](C)(OC(F)(F)F)CC[C@@H]2COCC[C@H]21

bond	length (Å)
C1-C2	1.527
C2-C3	1.543
C3-C4	1.528
C4-C5	1.532
C5-C6	1.519
C5-O7	1.481
O7-C8	1.329
C8-F9	1.342
C8-F10	1.327
C8-F11	1.344
C5-C12	1.536
C12-C13	1.535
C13-C14	1.530
C14-C15	1.528
C15-O16	1.410
O16-C17	1.414
C17-C18	1.517
C18-C19	1.532
C19-C2	1.541
C19-C14	1.533

angle	value (degrees)
C1-C2-C3	110.6
C1-C2-C19	111.9
C3-C2-C19	113.9
C2-C3-C4	114.5
C3-C4-C5	118.9
C4-C5-C6	111.5
C4-C5-O7	99.6
C4-C5-C12	114.2
C6-C5-O7	111.2
C6-C5-C12	113.9
O7-C5-C12	105.4
C5-O7-C8	122.4
O7-C8-F9	113.4
O7-C8-F10	108.1